# Conformers, calculated (isolated molecules, atoms numbered as in the SMILES, hydrogens last, from a machine-learned potential, ±0.1 kcal/mol)

## O=C[C@@H](/C=C/C(=O)O)[C@H]1CO1

conformer: shape | ΔE (kcal/mol)
1: O1-C2-C3-C4 -133°; C2-C3-C4-C5 134°; C4-C5-C6-O7 0°; C5-C6-O8-H16 180°; C2-C3-C9-C10 93° | 0.00
2: O1-C2-C3-C4 126°; C2-C3-C4-C5 -109°; C4-C5-C6-O7 1°; C5-C6-O8-H16 -180°; C2-C3-C9-C10 -142° | 0.28
3: O1-C2-C3-C4 -120°; C2-C3-C4-C5 -113°; C4-C5-C6-O7 -2°; C5-C6-O8-H16 -180°; C2-C3-C9-C10 91° | 0.42
4: O1-C2-C3-C4 128°; C2-C3-C4-C5 -112°; C4-C5-C6-O7 179°; C5-C6-O8-H16 -180°; C2-C3-C9-C10 -143° | 0.56
5: O1-C2-C3-C4 -118°; C2-C3-C4-C5 -111°; C4-C5-C6-O7 180°; C5-C6-O8-H16 180°; C2-C3-C9-C10 93° | 0.65

## O=C[C@@H](/C=C\C(=O)O)[C@@H]1CO1

1: O1-C2-C3-C4 0°; C2-C3-C4-C5 -144°; C4-C5-C6-O7 -7°; C5-C6-O8-H16 -180°; C2-C3-C9-C10 136° | 0.00
2: O1-C2-C3-C4 -127°; C2-C3-C4-C5 -78°; C4-C5-C6-O7 9°; C5-C6-O8-H16 180°; C2-C3-C9-C10 -80° | 1.13
3: O1-C2-C3-C4 40°; C2-C3-C4-C5 51°; C4-C5-C6-O7 8°; C5-C6-O8-H16 179°; C2-C3-C9-C10 139° | 1.92
4: O1-C2-C3-C4 1°; C2-C3-C4-C5 -138°; C4-C5-C6-O7 174°; C5-C6-O8-H16 179°; C2-C3-C9-C10 138° | 2.38
5: O1-C2-C3-C4 -8°; C2-C3-C4-C5 -89°; C4-C5-C6-O7 4°; C5-C6-O8-H16 -179°; C2-C3-C9-C10 2° | 2.58

## OB(O)C1=CCCC1

1: H9-O1-B2-O3 -179°; O1-B2-O3-H10 0°; O1-B2-C4-C5 3° | 0.00
2: H9-O1-B2-O3 -1°; O1-B2-O3-H10 -180°; O1-B2-C4-C5 3° | 0.09
3: H9-O1-B2-O3 -179°; O1-B2-O3-H10 180°; O1-B2-C4-C5 5° | 2.05